# Reaction enthalpies from bond strengths, calculated (gas phase, 298.15 K, bond dissociation enthalpies in kcal/mol, machine-learned potential, ±0.6 kcal/mol)

CSc1cccc2ccc(O)cc12 + [H][H] → O + CSc1cccc2ccccc12: ΔH -14.9 kcal/mol
  broken: O-C in CSc1cccc2ccc(O)cc12 112.2, H-H in [H][H] 104.1
  formed: O-H in O 118.6, C-H in CSc1cccc2ccccc12 112.6